Tautomeric equilibria, computed (isolated molecules, 298.15 K, ±2 kJ/mol)

| tautomer A | tautomer B | ΔH (A to B) (kJ/mol) | ΔG (A to B) (kJ/mol) | B at equilibrium (%) |
| --- | --- | --- | --- | --- |
| O=C(O)C1CC(S)CCC1=O | O=C(O)C1CC(S)CC=C1O | 34.2 | 35.0 | <1 |
| O=C(O)C1CC(S)CCC1=O | OC1=CCC(S)CC1=C(O)O | 102.7 | 101.0 | <1 |
| O=C(O)C1CC(S)CCC1=O | O=C(O)C1=C(O)CCC(S)C1 | -14.9 | -14.3 | >99 |
| O=C(O)C1CCC(=O)C(CO)C1 | OCC1=C(O)CCC(=C(O)O)C1 | 145.5 | 140.9 | <1 |
| O=C(O)C1CCC(=O)C(CO)C1 | O=C(O)C1CCC(O)=C(CO)C1 | 36.6 | 36.1 | <1 |
| O=C(O)C1CCC(=O)C(CO)C1 | OCC1CC(=C(O)O)CC=C1O | 141.0 | 142.1 | <1 |
| O=C(O)C1CCC(=O)C(CO)C1 | O=C(O)C1CC=C(O)C(CO)C1 | 43.0 | 41.5 | <1 |
| O=C(O)C1CCC(=O)C(c2ccccc2)C1 | O=C(O)C1CCC(O)=C(c2ccccc2)C1 | 18.3 | 18.7 | <1 |
| O=C(O)C1CCC(=O)C(c2ccccc2)C1 | O=C1CCC(=C(O)O)CC1c1ccccc1 | 102.4 | 100.4 | <1 |
| O=C(O)C1CCC(=O)C(c2ccccc2)C1 | OC1=CCC(=C(O)O)CC1c1ccccc1 | 133.7 | 133.4 | <1 |
| O=C(O)C1CCC(=O)C(c2ccccc2)C1 | O=C(O)C1CC=C(O)C(c2ccccc2)C1 | 34.2 | 32.8 | <1 |
| O=C1CCC(Br)CC1 | OC1=CCC(Br)CC1 | 39.3 | 38.8 | <1 |